Calculated conformers of C=CC[C@H]1NC(=O)[C@H]1C=C (gas phase, atoms numbered as in the SMILES, hydrogens last, ±0.1 kcal/mol):

conformer: shape, relative energy (kcal/mol)
1: C1-C2-C3-C4 -111°; C2-C3-C4-N5 69°; C6-C8-C9-C10 -133°, 0.00
2: C1-C2-C3-C4 -115°; C2-C3-C4-N5 -175°; C6-C8-C9-C10 -129°, 0.63
3: C1-C2-C3-C4 4°; C2-C3-C4-N5 71°; C6-C8-C9-C10 -132°, 0.68
4: C1-C2-C3-C4 120°; C2-C3-C4-N5 179°; C6-C8-C9-C10 -127°, 1.27